# Computed bonds broken and formed (isolated molecules, 298.15 K, bond dissociation enthalpies in kcal/mol, ±0.5 kcal/mol)

CCCN(C=O)CSC + C (methane) -> CCC (propane) + CSCN(C)C=O; broken C-C in CCCN(C=O)CSC 83.6, C-H in C (methane) 104.7; formed C-C in CCC (propane) 89.0, C-H in CSCN(C)C=O 94.6; ΔH 188.3 - 183.6 = 4.7 kcal/mol

CN(C)CN(C=O)CC1CCC1 + OO (hydrogen peroxide) -> O (water) + CN(C)CN(CC1CCC1)C(=O)O; broken H-C in CN(C)CN(C=O)CC1CCC1 93.9, O-O in OO (hydrogen peroxide) 50.1; formed H-O in O (water) 118.6, C-O in CN(C)CN(CC1CCC1)C(=O)O 107.2; ΔH 144.0 - 225.8 = -81.8 kcal/mol